## Computed electron affinities of radicals (isolated molecules, 298.15 K, ±2 kJ/mol)

radical,anion,electron affinity (kJ/mol)
[C]#CC(=N)COc1ccccc1,[C-]#CC(=N)COc1ccccc1,360